# Tautomers (calculated, gas phase, 298.15 K, ±0.5 kcal/mol)

| tautomer A | tautomer B | ΔH (A to B) (kcal/mol) | ΔG (A to B) (kcal/mol) | B at equilibrium (%) |
| --- | --- | --- | --- | --- |
| O=CC1C=CC=CC=C1 | O=CC1=CC=CCC=C1 | -5.4 | -5.1 | >99 |
| O=CC1C=CC=CC=C1 | OC=C1C=CC=CC=C1 | 3.5 | 3.2 | <1 |
| CC(=O)CN1C=CC=CC1 | C=C(O)CN1C=CC=CC1 | 9.1 | 10.1 | <1 |
| CC(=O)CN1C=CC=CC1 | CC(O)=CN1C=CC=CC1 | 5.8 | 6.3 | <1 |
| CC(=O)ON1C=CC=CC1 | C=C(O)ON1C=CC=CC1 | 22.9 | 23.6 | <1 |
| C#CC1C=CC([N+](=O)[O-])C=C1 | C#CC1C=CC(=[N+]([O-])O)C=C1 | 0.6 | 0.8 | 20 |
| CC#CC1C=CC(NC(C)=O)C=C1 | C=C(O)NC1C=CC(C#CC)C=C1 | 24.8 | 25.7 | <1 |
| CC#CC1C=CC(NC(C)=O)C=C1 | CC#CC1C=CC(N=C(C)O)C=C1 | 14.0 | 14.7 | <1 |
| CC(=O)C1C=CC(CCO)C=C1 | C=C(O)C1C=CC(CCO)C=C1 | 11.6 | 11.9 | <1 |
| CC(=O)C1C=CC(CCO)C=C1 | C=C(O)C1=CCC(CCO)C=C1 | 9.8 | 9.3 | <1 |
| CC(=O)C1C=CC(CCO)C=C1 | CC(O)=C1C=CC(CCO)C=C1 | 3.4 | 2.8 | <1 |
| CC(=O)C1C=CC(CCO)C=C1 | CC(=O)C1=CCC(CCO)C=C1 | -2.0 | -3.0 | >99 |